**Computed geometry (isolated molecules, Å, at the energy minimum)**

CCC/C=C\c1cccc(SC)c1, C12H16S

Rotational constants (GHz): 0.802, 0.535, 0.335

29
CCC/C=C\c1cccc(SC)c1 C12H16S
C 2.454 1.837 1.575
C 2.385 0.957 0.336
C 1.930 -0.466 0.665
C 1.903 -1.363 -0.534
C 0.828 -1.824 -1.189
C -0.589 -1.536 -0.908
C -1.533 -2.551 -1.063
C -2.877 -2.307 -0.799
C -3.298 -1.050 -0.394
C -2.367 -0.015 -0.260
S -2.999 1.552 0.232
C -1.530 2.583 0.246
C -1.023 -0.262 -0.522
H 2.751 2.855 1.326
H 3.172 1.442 2.293
H 1.484 1.883 2.074
H 3.364 0.920 -0.148
H 1.703 1.394 -0.397
H 0.950 -0.436 1.143
H 2.626 -0.888 1.396
H 2.872 -1.688 -0.896
H 0.999 -2.518 -2.004
H -1.211 -3.534 -1.381
H -3.601 -3.101 -0.911
H -4.344 -0.861 -0.193
H -0.799 2.225 0.968
H -1.869 3.571 0.546
H -1.082 2.646 -0.743
H -0.300 0.535 -0.456

CCC/C=C/c1cccc([N+](=O)[O-])c1, C11H13NO2

Rotational constants (GHz): 1.378, 0.272, 0.233

27
CCC/C=C/c1cccc([N+](=O)[O-])c1 C11H13NO2
C -0.461 4.699 1.139
C -0.482 3.178 1.166
C -0.235 2.576 -0.217
C -0.311 1.085 -0.213
C 0.714 0.279 -0.513
C 0.690 -1.188 -0.500
C 1.896 -1.895 -0.553
C 1.924 -3.285 -0.526
C 0.743 -4.009 -0.454
C -0.448 -3.297 -0.416
N -1.713 -4.045 -0.359
O -2.753 -3.403 -0.340
O -1.648 -5.265 -0.333
C -0.501 -1.917 -0.441
H 0.506 5.069 0.798
H -1.222 5.085 0.461
H -0.649 5.117 2.127
H 0.277 2.804 1.855
H -1.445 2.827 1.543
H -0.984 2.975 -0.909
H 0.742 2.895 -0.589
H -1.262 0.655 0.086
H 1.665 0.729 -0.778
H 2.824 -1.342 -0.610
H 2.870 -3.806 -0.563
H 0.727 -5.087 -0.434
H -1.464 -1.431 -0.428

CCc1cccc(/C=C/CC(=O)OC)c1, C13H16O2

Rotational constants (GHz): 1.245, 0.214, 0.189

31
CCc1cccc(/C=C/CC(=O)OC)c1 C13H16O2
C -0.505 -4.307 0.925
C 0.352 -3.805 -0.236
C -0.321 -2.684 -0.979
C -1.132 -2.949 -2.085
C -1.783 -1.915 -2.745
C -1.637 -0.606 -2.303
C -0.843 -0.315 -1.191
C -0.732 1.079 -0.743
C -0.252 1.496 0.432
C -0.200 2.936 0.824
C 1.146 3.339 1.375
O 2.011 2.583 1.735
O 1.252 4.676 1.449
C 2.484 5.140 2.012
C -0.185 -1.368 -0.548
H -1.471 -4.660 0.564
H -0.691 -3.505 1.639
H -0.016 -5.126 1.450
H 0.551 -4.627 -0.925
H 1.317 -3.465 0.142
H -1.241 -3.968 -2.434
H -2.402 -2.127 -3.606
H -2.143 0.201 -2.818
H -1.105 1.822 -1.442
H 0.116 0.788 1.164
H -0.925 3.150 1.616
H -0.452 3.589 -0.010
H 3.324 4.810 1.405
H 2.414 6.221 2.015
H 2.605 4.758 3.022
H 0.462 -1.160 0.296

CCc1cccc(/C=C\CC(C)(C)C)c1, C15H22

Rotational constants (GHz): 0.873, 0.353, 0.300

37
CCc1cccc(/C=C\CC(C)(C)C)c1 C15H22
C -2.311 -1.284 2.755
C -2.496 -2.355 1.681
C -2.221 -1.813 0.306
C -3.252 -1.324 -0.494
C -2.978 -0.787 -1.748
C -1.670 -0.723 -2.209
C -0.616 -1.184 -1.416
C 0.769 -1.089 -1.920
C 1.817 -0.560 -1.275
C 1.808 0.095 0.072
C 1.989 1.627 0.030
C 1.995 2.134 1.469
C 0.826 2.265 -0.726
C 3.308 2.004 -0.641
C -0.913 -1.742 -0.171
H -2.989 -0.449 2.584
H -2.503 -1.684 3.750
H -1.293 -0.894 2.735
H -1.826 -3.192 1.882
H -3.514 -2.745 1.723
H -4.274 -1.375 -0.140
H -3.785 -0.421 -2.367
H -1.457 -0.304 -3.184
H 0.926 -1.453 -2.930
H 2.765 -0.557 -1.801
H 0.873 -0.114 0.590
H 2.616 -0.325 0.681
H 2.100 3.220 1.495
H 2.823 1.701 2.032
H 1.065 1.872 1.976
H 0.799 1.929 -1.762
H 0.922 3.352 -0.721
H -0.128 2.004 -0.264
H 4.152 1.530 -0.135
H 3.325 1.704 -1.688
H 3.456 3.084 -0.602
H -0.107 -2.143 0.432